Reaction enthalpies from bond strengths (computed, isolated molecules, 298.15 K, bond dissociation enthalpies in kJ/mol, ±2 kJ/mol)

O=[N+]([O-])C1CCCC1 (nitrocyclopentane) + CCl (chloromethane) -> C (methane) + O=[N+]([O-])C1(Cl)CCCC1; broken H-C in O=[N+]([O-])C1CCCC1 (nitrocyclopentane) 384, C-Cl in CCl (chloromethane) 350; formed H-C in C (methane) 438, C-Cl in O=[N+]([O-])C1(Cl)CCCC1 304; ΔH 734 - 742 = -8 kJ/mol

O=[N+]([O-])c1ccc(C2CCCC2)cc1 ((4-nitrophenyl)cyclopentane) + Cl (hydrogen chloride) -> O=[N+]([O-])c1ccc(C2CCCC2Cl)cc1 + [H][H] (hydrogen); broken C-H in O=[N+]([O-])c1ccc(C2CCCC2)cc1 ((4-nitrophenyl)cyclopentane) 402, Cl-H in Cl (hydrogen chloride) 431; formed C-Cl in O=[N+]([O-])c1ccc(C2CCCC2Cl)cc1 343, H-H in [H][H] (hydrogen) 435; ΔH 833 - 778 = 55 kJ/mol